Relaxed molecules, calculated positions (Å). Atoms in no particular order

{"atoms": ["H", "H", "H", "C", "H", "F", "C", "C", "F", "C", "C", "H", "C", "C", "F", "H", "H", "C", "H", "C", "O", "C", "C", "H", "H", "H", "C", "H", "H", "C", "H", "H"],
 "positions": [[-0.68, -1.69, 1.94], [1.18, -1.23, -1.21], [-1.08, 0.38, -2.47], [-0.72, -0.42, -1.83], [-0.69, 2.06, -0.13], [0.84, 3.27, 4.24], [1.41, -0.42, -3.17], [0.14, -0.03, 3.01], [0.77, 1.4, 5.3], [1.12, 1.97, 4.15], [-1.29, -1.83, -2.12], [-2.42, -0.12, -0.53], [-1.45, -2.05, -0.6], [-1.4, -0.52, -0.43], [2.46, 1.87, 4.05], [2.5, -0.46, -3.09], [-2.25, -1.78, -2.63], [-0.45, -0.63, 1.9], [0.37, 3.14, 1.83], [-0.75, 0.1, 0.76], [1.01, 0.77, -3.85], [0.8, -0.39, -1.78], [0.44, 1.33, 2.98], [-0.64, -2.53, -2.66], [-2.34, -2.57, -0.25], [1.08, -1.3, -3.71], [0.14, 2.08, 1.85], [1.14, 0.52, -1.28], [1.39, 0.76, -4.73], [-0.45, 1.47, 0.75], [0.37, -0.61, 3.89], [-0.57, -2.53, -0.18]]}

Bonds of each atom but hydrogen, with their lengths:
C4: H3 1.09, C11 1.55, C14 1.56, C22 1.52
F6: C10 1.33
C7: H16 1.09, O21 1.43, C22 1.52, H26 1.08
C8: C18 1.39, C23 1.39, H31 1.08
F9: C10 1.33
C10: F6 1.33, F9 1.33, F15 1.35, C23 1.50
C11: C4 1.55, C13 1.54, H17 1.09, H24 1.10
C13: C11 1.54, C14 1.54, H25 1.09, H32 1.09
C14: C4 1.56, H12 1.10, C13 1.54, C20 1.49
F15: C10 1.35
C18: H1 1.09, C8 1.39, C20 1.39
C20: C14 1.49, C18 1.39, C30 1.40
O21: C7 1.43, H29 0.96
C22: H2 1.08, C4 1.52, C7 1.52, H28 1.09
C23: C8 1.39, C10 1.50, C27 1.39
C27: H19 1.08, C23 1.39, C30 1.39
C30: H5 1.09, C20 1.40, C27 1.39

Aromatic bonds: C8:C18, C8:C23, C18:C20, C20:C30, C23:C27, C27:C30

SMILES: OCC[C@H]1CC[C@H]1c1ccc(C(F)(F)F)cc1

Atoms in the order of the SMILES: O21, C7, C22, C4, C11, C13, C14, C20, C30, C27, C23, C10, F15, F9, F6, C8, C18


{"atoms": ["O", "H", "H", "O", "H", "N", "C", "C", "C", "H", "C", "O", "H", "H", "O", "C", "H", "H", "C", "H"],
 "positions": [[-2.59, 1.9, -2.09], [-1.35, -0.34, -1.93], [-3.0, 0.95, -0.44], [1.66, -1.4, -0.77], [0.78, -1.99, 2.19], [-1.37, 1.72, -2.14], [1.52, -1.09, 0.39], [-0.3, 0.46, 1.0], [1.19, 0.34, 0.79], [0.21, 0.45, -1.62], [-0.85, 0.49, -1.44], [-0.58, 2.45, -2.7], [2.53, -1.88, 2.09], [1.68, -3.1, 1.11], [-2.53, 0.57, 0.32], [1.63, -2.09, 1.51], [1.54, 1.0, 0.0], [1.7, 0.61, 1.71], [-1.2, 0.54, 0.02], [-0.68, 0.44, 2.01]]}

Bonds of each atom but hydrogen, with their lengths:
O1: N6 1.23
O4: C7 1.21
N6: O1 1.23, C11 1.51, O12 1.21
C7: O4 1.21, C9 1.52, C16 1.51
C8: C9 1.51, C19 1.33, H20 1.08
C9: C7 1.52, C8 1.51, H17 1.09, H18 1.09
C11: H2 1.09, N6 1.51, H10 1.08, C19 1.50
O12: N6 1.21
O15: H3 0.97, C19 1.36
C16: H5 1.09, C7 1.51, H13 1.09, H14 1.09
C19: C8 1.33, C11 1.50, O15 1.36

Double bonds: O1=N6, O4=C7, C8=C19

SMILES: CC(=O)C/C=C(/O)C[N+](=O)[O-]

Atoms in the order of the SMILES: C16, C7, O4, C9, C8, C19, O15, C11, N6, O1, O12


{"atoms": ["C", "H", "O", "C", "N", "H", "H", "C", "C", "H", "O", "H", "O", "O", "H", "H"],
 "positions": [[1.64, -0.17, -0.7], [-3.57, 0.39, 1.56], [1.62, -0.27, -1.92], [-1.86, 0.16, 0.35], [0.49, -0.04, 0.01], [-0.95, -0.93, -1.24], [-0.83, 0.81, -1.39], [-0.77, -0.01, -0.67], [2.91, -0.19, 0.1], [3.57, 0.6, -0.27], [-3.07, 0.16, -0.24], [0.49, 0.06, 1.01], [-1.71, 0.28, 1.54], [-4.11, 0.33, 0.75], [3.41, -1.14, -0.06], [2.75, -0.05, 1.17]]}

Bonds of each atom but hydrogen, with their lengths:
C1: O3 1.22, N5 1.36, C9 1.50
O3: C1 1.22
C4: C8 1.50, O11 1.35, O13 1.21
N5: C1 1.36, C8 1.43, H12 1.00
C8: C4 1.50, N5 1.43, H6 1.10, H7 1.09
C9: C1 1.50, H10 1.09, H15 1.09, H16 1.09
O11: C4 1.35, O14 1.45
O13: C4 1.21
O14: H2 0.98, O11 1.45

Double bonds: C1=O3, C4=O13

SMILES: CC(=O)NCC(=O)OO

Atoms in the order of the SMILES: C9, C1, O3, N5, C8, C4, O13, O11, O14


{"atoms": ["H", "C", "H", "H", "C", "C", "O", "C", "H", "C", "C", "C", "H", "H", "H", "H", "H", "H", "H", "C", "H", "H", "C", "H", "H", "C", "H"],
 "positions": [[1.3, -0.06, 1.68], [-1.7, 1.53, 0.87], [-0.49, -0.02, -0.81], [-0.12, -2.19, -4.96], [0.44, 0.22, 1.08], [-0.54, 1.12, 1.78], [-0.64, -0.94, -2.86], [0.69, -2.32, -4.26], [2.21, -1.32, -0.04], [0.39, -1.58, -2.98], [-1.1, 0.37, 3.0], [0.2, 2.37, 2.25], [-2.27, 0.66, 0.53], [-2.37, 2.19, 1.41], [0.6, 2.93, 1.41], [-1.66, -0.51, 2.69], [-1.33, 2.06, -0.01], [-0.48, 3.02, 2.81], [-1.76, 1.02, 3.57], [0.35, -0.26, -0.17], [1.62, -1.94, -4.7], [-0.29, 0.05, 3.66], [1.38, -1.12, -0.7], [0.84, -3.38, -4.06], [1.03, 2.1, 2.91], [1.42, -1.7, -1.92], [2.27, -2.32, -2.17]]}

Bonds of each atom but hydrogen, with their lengths:
C2: C6 1.53, H13 1.09, H14 1.08, H17 1.09
C5: H1 1.09, C6 1.50, C20 1.34
C6: C2 1.53, C5 1.50, C11 1.54, C12 1.53
O7: C10 1.22
C8: H4 1.08, C10 1.51, H21 1.10, H24 1.09
C10: O7 1.22, C8 1.51, C26 1.48
C11: C6 1.54, H16 1.09, H19 1.09, H22 1.09
C12: C6 1.53, H15 1.09, H18 1.09, H25 1.09
C20: H3 1.08, C5 1.34, C23 1.44
C23: H9 1.08, C20 1.44, C26 1.35
C26: C10 1.48, C23 1.35, H27 1.08

Double bonds: C5=C20, O7=C10, C23=C26

SMILES: CC(=O)/C=C\C=C\C(C)(C)C

Atoms in the order of the SMILES: C8, C10, O7, C26, C23, C20, C5, C6, C2, C11, C12


{"atoms": ["C", "S", "O", "C", "C", "O", "H", "H", "H", "H", "O", "C", "O", "H", "C", "H", "C", "C", "C", "N", "H", "H", "C", "H", "O", "C", "H", "O", "H"],
 "positions": [[1.75, -0.67, -1.17], [-3.09, -0.47, 1.81], [-2.23, -1.07, 2.8], [-2.03, 0.11, 0.49], [1.31, -0.02, -0.02], [-3.97, 0.59, 2.19], [-0.4, -0.43, 2.68], [-2.64, 0.26, -0.39], [1.44, -1.69, -1.36], [0.77, -1.75, 1.12], [-1.16, -1.86, -0.51], [2.57, -0.01, -2.07], [4.18, 1.38, -3.74], [2.82, 2.99, -0.5], [-0.96, -0.93, 0.23], [2.93, -0.49, -2.97], [2.51, 1.97, -0.67], [0.39, -0.75, 0.94], [-4.03, -1.76, 1.06], [3.8, 2.01, -2.76], [-3.35, -2.48, 0.61], [1.35, 1.79, 1.13], [1.69, 1.3, 0.23], [-1.62, 1.05, 0.86], [4.08, 3.17, -2.51], [2.93, 1.3, -1.8], [-4.6, -2.21, 1.87], [0.27, 0.0, 2.12], [-4.7, -1.32, 0.32]]}

Bonds of each atom but hydrogen, with their lengths:
C1: C5 1.39, H9 1.08, C12 1.38
S2: O3 1.44, C4 1.79, O6 1.43, C19 1.76
O3: S2 1.44
C4: S2 1.79, H8 1.08, C15 1.51, H24 1.09
C5: C1 1.39, C18 1.52, C23 1.40
O6: S2 1.43
O11: C15 1.21
C12: C1 1.38, H16 1.08, C26 1.39
O13: N20 1.23
C15: C4 1.51, O11 1.21, C18 1.54
C17: H14 1.08, C23 1.39, C26 1.38
C18: C5 1.52, H10 1.08, C15 1.54, O28 1.40
C19: S2 1.76, H21 1.09, H27 1.09, H29 1.09
N20: O13 1.23, O25 1.22, C26 1.48
C23: C5 1.40, C17 1.39, H22 1.08
O25: N20 1.22
C26: C12 1.39, C17 1.38, N20 1.48
O28: H7 0.97, C18 1.40

Double bonds: S2=O3, S2=O6, O11=C15, N20=O25
Aromatic bonds: C1:C5, C1:C12, C5:C23, C12:C26, C17:C23, C17:C26

SMILES: CS(=O)(=O)CC(=O)[C@H](O)c1ccc([N+](=O)[O-])cc1

Atoms in the order of the SMILES: C19, S2, O6, O3, C4, C15, O11, C18, O28, C5, C23, C17, C26, N20, O25, O13, C12, C1


{"atoms": ["N", "O", "H", "C", "H", "H", "H", "H", "H", "H", "O", "C", "C", "H", "C", "H", "S"],
 "positions": [[-1.19, 0.61, 0.81], [0.75, -1.89, -1.36], [-2.79, -0.24, -0.92], [1.81, 0.39, -0.73], [1.43, 0.79, -1.66], [0.63, 0.55, 1.96], [2.81, -0.02, -0.87], [-1.48, -0.46, -2.11], [-1.92, -1.79, -1.07], [-0.1, 2.15, 1.64], [1.26, -1.44, 1.04], [-1.83, -0.71, -1.11], [-0.3, 1.1, 1.85], [-0.85, 1.06, 2.79], [-0.86, -0.23, -0.07], [1.81, 1.14, 0.06], [0.81, -0.98, -0.24]]}

Bonds of each atom but hydrogen, with their lengths:
N1: C13 1.45, C15 1.26
O2: S17 1.44
C4: H5 1.08, H7 1.09, H16 1.09, S17 1.77
O11: S17 1.43
C12: H3 1.09, H8 1.09, H9 1.08, C15 1.50
C13: N1 1.45, H6 1.09, H10 1.09, H14 1.09
C15: N1 1.26, C12 1.50, S17 1.84
S17: O2 1.44, C4 1.77, O11 1.43, C15 1.84

Double bonds: N1=C15, O2=S17, O11=S17

SMILES: C/N=C(/C)S(C)(=O)=O

Atoms in the order of the SMILES: C13, N1, C15, C12, S17, C4, O11, O2


{"atoms": ["C", "C", "C", "H", "C", "H", "C", "H", "H", "C", "F", "O", "H", "F", "C", "H", "C", "C", "F", "C", "H", "O", "C", "O", "H", "H"],
 "positions": [[-1.5, -0.84, -0.89], [-1.73, -1.5, 1.58], [2.46, 1.31, -0.78], [3.43, 1.09, -0.37], [2.03, 2.63, -0.92], [1.94, -0.76, -1.03], [-0.58, -0.6, -2.06], [-1.05, 2.06, -2.21], [0.44, 3.92, -1.55], [0.77, 2.9, -1.44], [0.26, -2.39, 4.26], [-2.64, -0.45, -0.82], [-1.86, -0.45, 1.84], [0.63, -0.9, 2.74], [-0.06, 1.85, -1.81], [-0.02, -1.5, -2.27], [1.62, 0.26, -1.15], [-0.32, -1.55, 3.43], [-0.97, -0.63, 4.14], [0.36, 0.53, -1.68], [2.68, 3.44, -0.63], [0.07, -2.29, 0.19], [-0.92, -1.62, 0.3], [-1.14, -2.25, 2.63], [-1.19, -0.33, -2.91], [-2.72, -1.91, 1.4]]}

Bonds of each atom but hydrogen, with their lengths:
C1: C7 1.51, O12 1.21, C23 1.54
C2: H13 1.09, C23 1.52, O24 1.42, H26 1.09
C3: H4 1.08, C5 1.40, C17 1.39
C5: C3 1.40, C10 1.39, H21 1.08
C7: C1 1.51, H16 1.08, C20 1.52, H25 1.08
C10: C5 1.39, H9 1.08, C15 1.39
F11: C18 1.32
O12: C1 1.21
F14: C18 1.34
C15: H8 1.09, C10 1.39, C20 1.39
C17: C3 1.39, H6 1.08, C20 1.39
C18: F11 1.32, F14 1.34, F19 1.33, O24 1.34
F19: C18 1.33
C20: C7 1.52, C15 1.39, C17 1.39
O22: C23 1.20
C23: C1 1.54, C2 1.52, O22 1.20
O24: C2 1.42, C18 1.34

Double bonds: C1=O12, O22=C23
Aromatic bonds: C3:C5, C3:C17, C5:C10, C10:C15, C15:C20, C17:C20

SMILES: O=C(COC(F)(F)F)C(=O)Cc1ccccc1

Atoms in the order of the SMILES: O22, C23, C2, O24, C18, F11, F19, F14, C1, O12, C7, C20, C15, C10, C5, C3, C17


{"atoms": ["H", "H", "H", "H", "H", "O", "C", "C", "H", "C", "H", "H", "H", "N", "C"],
 "positions": [[3.02, -1.59, -1.18], [-3.22, 0.2, 1.02], [-1.99, -0.8, 1.8], [1.42, -1.73, -0.79], [-1.05, 1.43, 1.16], [-0.01, -0.08, 0.23], [-2.28, -0.32, 0.86], [-1.21, 0.65, 0.41], [-2.43, -1.1, 0.11], [1.06, 0.7, -0.14], [-1.49, 1.13, -0.53], [1.03, 1.75, 0.14], [2.94, 0.78, -1.05], [2.11, -1.16, -1.24], [2.09, 0.16, -0.79]]}

Bonds of each atom but hydrogen, with their lengths:
O6: C8 1.42, C10 1.37
C7: H2 1.09, H3 1.09, C8 1.51, H9 1.09
C8: H5 1.09, O6 1.42, C7 1.51, H11 1.09
C10: O6 1.37, H12 1.09, C15 1.33
N14: H1 1.01, H4 1.00, C15 1.39
C15: C10 1.33, H13 1.08, N14 1.39

Double bond: C10=C15

SMILES: CCO/C=C\N

Atoms in the order of the SMILES: C7, C8, O6, C10, C15, N14